**Calculated conformers of C(/C=C\c1cccs1)=C/C=C/C1CC1 (gas phase, atoms numbered as in the SMILES, hydrogens last, ±0.4 kJ/mol)**

conformer: shape, ΔE (kJ/mol)
1: C9-C1-C2-C3 169°; C2-C3-C4-C5 -30°; C1-C9-C10-C11 180°; C10-C11-C12-C13 -145°, 0.00
2: C9-C1-C2-C3 169°; C2-C3-C4-C5 -32°; C1-C9-C10-C11 179°; C10-C11-C12-C13 88°, 5.48
3: C9-C1-C2-C3 173°; C2-C3-C4-C5 -34°; C1-C9-C10-C11 178°; C10-C11-C12-C13 -90°, 5.53
4: C9-C1-C2-C3 -50°; C2-C3-C4-C5 -20°; C1-C9-C10-C11 172°; C10-C11-C12-C13 47°, 12.35